Enthalpies of isomers (calculated, isolated molecules, 298.15 K)

**C9H19N (±0.2 kcal/mol)**

isomer: ΔH relative to the lowest isomer listed (kcal/mol)
CCC/C=N\CC(C)(C)C: 3.1
CCC/C=N/CC(C)(C)C: 0.0

**C13H14FNO (±0.7 kcal/mol)**

CN(C)c1cc(F)oc1Cc1ccccc1: 7.9
CC(C)(C)c1cc(-c2ccc(F)cc2)no1: 0.0